**Electron affinities of radicals (computed, isolated molecules, 298.15 K, machine-learned potential, ±2 kJ/mol)**

| radical | anion | electron affinity (kJ/mol) |
| --- | --- | --- |
| COc1nc2ccc(C([NH])=O)cc2[nH]1 | COc1nc2ccc(C([NH-])=O)cc2[nH]1 | 287 |
| COC1=Nc2ccc(C(N)=O)cc2[N]1 | COc1nc2ccc(C(N)=O)cc2[n-]1 | 315 |